## Computed conformers of C#CCC(=C)CO/C=C\C(=O)O (gas phase, atoms numbered as in the SMILES, hydrogens last, from a machine-learned potential, ±0.1 kcal/mol)

conformer,shape,ΔE (kcal/mol)
1,C2-C3-C4-C5 126°; C3-C4-C6-O7 -52°; C4-C6-O7-C8 -67°; C6-O7-C8-C9 160°; C8-C9-C10-O11 -179°,0.00
2,C2-C3-C4-C5 -2°; C3-C4-C6-O7 -55°; C4-C6-O7-C8 -73°; C6-O7-C8-C9 163°; C8-C9-C10-O11 174°,0.16
3,C2-C3-C4-C5 -125°; C3-C4-C6-O7 57°; C4-C6-O7-C8 -160°; C6-O7-C8-C9 -163°; C8-C9-C10-O11 -179°,0.67